Computed bonds broken and formed (gas phase, 298.15 K, bond dissociation enthalpies in kcal/mol, machine-learned potential, ±0.5 kcal/mol)

C=CC=CC=CC(F)F + Cl → FC(F)Cl + C=CC=CC=C
Broken: C-C in C=CC=CC=CC(F)F 106.1, Cl-H in Cl 103.0
Formed: C-Cl in FC(F)Cl 86.2, C-H in C=CC=CC=C 111.8
ΔH = 209.1 - 198.0 = 11.1 kcal/mol

C=CC=CC=CC=C + O → C=CC=CC=CC=CO + [H][H]
Broken: C-H in C=CC=CC=CC=C 111.8, O-H in O 118.6
Formed: C-O in C=CC=CC=CC=CO 110.0, H-H in [H][H] 104.1
ΔH = 230.4 - 214.1 = 16.3 kcal/mol

C=CC=CC=CC=O + Cl → O=CC=CCl + C=CC=C
Broken: C-C in C=CC=CC=CC=O 120.4, Cl-H in Cl 103.0
Formed: C-Cl in O=CC=CCl 95.1, C-H in C=CC=C 111.8
ΔH = 223.4 - 206.9 = 16.5 kcal/mol

C=CC=CC=CCC + C → CC=CC=CCC + C=C
Broken: C-C in C=CC=CC=CCC 117.5, C-H in C 104.7
Formed: C-C in CC=CC=CCC 102.3, C-H in C=C 110.5
ΔH = 222.2 - 212.8 = 9.4 kcal/mol

C=CC=CC=CCOC + OO → C=CC=CC=CCO + COO
Broken: C-O in C=CC=CC=CCOC 62.2, O-O in OO 50.1
Formed: C-O in C=CC=CC=CCO 71.2, O-O in COO 44.1
ΔH = 112.3 - 115.3 = -3.0 kcal/mol

C=CC=CC=COc1ccccc1 + CCl → C + C=CC=CC=COc1cccc(Cl)c1
Broken: H-C in C=CC=CC=COc1ccccc1 112.6, C-Cl in CCl 83.6
Formed: H-C in C 104.7, C-Cl in C=CC=CC=COc1cccc(Cl)c1 96.5
ΔH = 196.2 - 201.2 = -5.0 kcal/mol